Heats of reaction, calculated (isolated molecules, 298.15 K, ±0.03 eV)

reaction: reaction enthalpy (eV) | Gibbs energy of reaction (eV)
CC(=O)C(C)=CS(C)(=O)=O + bromine, BrBr → CC(=O)C(C)(Br)C(Br)S(C)(=O)=O: -0.999 | -0.447
CC(=O)C(C)=CS(C)(=O)=O + methane, C → ethane, CC + CC(C=O)=CS(C)(=O)=O: 0.375 | 0.332
CC(=O)C(C)=CS(C)(=O)=O + hydrogen, [H][H] → CC(=O)C(C)CS(C)(=O)=O: -1.434 | -1.033
CC(=O)C(C)=CS(C)(=O)=O + hydrogen bromide, Br → CC(=O)C(C)C(Br)S(C)(=O)=O: -0.635 | -0.147
CC(=O)C(C)=CS(C)(=O)=O + hydrogen cyanide, C#N → CC(=CS(C)(=O)=O)C(C)(O)C#N: -0.377 | 0.178
CC(=O)C(C)=CS(C)(=O)=O + 1,3-butadiene, C=CC=C → CC(=O)C1(C)CC=CCC1S(C)(=O)=O: -1.839 | -1.124
CC(=O)C(C)=CS(C)(=O)=O + methylamine, CN → CN=C(C)C(C)=CS(C)(=O)=O + water, O: -0.115 | -0.069
CC(=O)C(C)=CS(C)(=O)=O + hydrogen chloride, Cl → CC(=O)C(C)(Cl)CS(C)(=O)=O: -0.707 | -0.189
CC(=O)C=C(C)C1CC1 + hydrogen, [H][H] → CCCC(C)=CC(C)=O: -1.573 | -1.236
CC(=O)C=C(C)C1CC1 + hydrogen chloride, Cl → CC(=O)C(Cl)C(C)C1CC1: -0.462 | 0.023
CC(=O)C=C(C)C1CC1 + water, O → CC(=CC(C)(O)O)C1CC1: -0.059 | 0.455
CC(=O)C=C(C)C1CC1 + hydrogen, [H][H] → CC(=O)CC(C)C1CC1: -1.151 | -0.777
CC(=O)C=C(C)C1CC1 + methanol, CO → COC(C)(O)C=C(C)C1CC1: -0.241 | 0.339
CC(=O)C=C(C)C1CC1 + hydrogen bromide, Br → CC(=O)C(Br)C(C)C1CC1: -0.553 | -0.066
CC(=O)C=C(C)C1CC1 + hydrogen cyanide, C#N → CC(=CC(C)(O)C#N)C1CC1: -0.266 | 0.223
CC(=O)C=C(C)C1CC1 + hydrogen, [H][H] → CC(=CC(C)O)C1CC1: -0.487 | -0.114
CC(=O)C=C(C)CCO + water, O → CC(=CC(C)(O)O)CCO: 0.016 | 0.505
CC(=O)C=C(C)CCO + chlorine, ClCl → CC(=O)C=C(CCl)CCO + hydrogen chloride, Cl: -1.151 | -1.128
CC(=O)C=C(C)CCO → C=CC(C)=CC(C)=O + water, O: 0.363 | -0.149
CC(=O)C=C(C)CCO + hydrogen cyanide, C#N → CC(=CC(C)(O)C#N)CCO: -0.253 | 0.250
CC(=O)C=C(C)CCO → CC(=O)C=C(C)CC=O + hydrogen, [H][H]: 0.824 | 0.409
CC(=O)C=C(C)CCO + hydrogen bromide, Br → CC(=O)CC(C)(Br)CCO: -0.641 | -0.148
CC(=O)C=C(C)CCO + bromine, BrBr → CC(=O)C(Br)C(C)(Br)CCO: -0.978 | -0.415
CC(=O)C=C(C)CCO + 1,3-butadiene, C=CC=C → CC(=O)C1CC=CCC1(C)CCO: -1.398 | -0.695